Computed tautomeric equilibria (gas phase, 298.15 K, ±1.7 kJ/mol):

tautomer A: tautomer B, ΔH (A to B) (kJ/mol), ΔG (A to B) (kJ/mol), B at equilibrium (%)
CCCOC(=O)NC: CCCOC(O)=NC, 80, 81, <1
CCCOC(=O)NCC: CCCOC(O)=NCC, 81, 82, <1
CCCOC(=O)NCN: CCCOC(O)=NCN, 73, 77, <1
CCCOC(=O)NCO: CCCOC(O)=NCO, 81, 83, <1
CCCOC(=O)NCS: CCCOC(O)=NCS, 80, 82, <1
CCNC(=O)OC: CCN=C(O)OC, 82, 84, <1
CCNC(=O)OCC: CCN=C(O)OCC, 81, 82, <1
CCNC(=O)OCC#N: CCN=C(O)OCC#N, 82, 84, <1